## Calculated heats of reaction (isolated molecules, 298.15 K, ±0.7 kcal/mol)

reaction: type; heat of reaction (kcal/mol); ΔG (kcal/mol); log10 K
CN(C)C(O)C(=O)OCC(C)(C)C → CN(C)C(=O)C(=O)OCC(C)(C)C + [H][H]: loss of hydrogen from the alcohol; 7.3; -2.4; 1.7
CN(C)C(O)C(=O)OCC(C)(C)C + C → CC + CC(C)COC(=O)C(O)N(C)C: exchange of groups with methane; 5.7; 4.2; -3.1
CN(C)C(O)C(=O)OCC1CC1 + [H][H] → CCCCOC(=O)C(O)N(C)C: opening of the three-membered ring with hydrogen; -34.9; -27.5; 20.2
CN(C)C(O)C(=O)OCC1CC1 + ClCl → CN(C)C(O)C(=O)OCC1(Cl)CC1 + Cl: chlorination of a saturated carbon; -28.0; -27.2; 19.9
CN(C)C(O)C(=O)OCC=O + ClCl → CN(CCl)C(O)C(=O)OCC=O + Cl: chlorination of a saturated carbon; -29.9; -29.7; 21.7
CN(C)C(O)C(=O)OCC=O + CO → COC(O)COC(=O)C(O)N(C)C: addition of methanol to the carbonyl group; -12.9; 0.4; -0.3
CN(C)C(O)C(=O)OCCl + C → CC(O)N(C)C + O=COCCl: exchange of groups with methane; 9.1; 6.7; -4.9
CN(C)C(O)C(=O)OCCl + ClCl → CN(CCl)C(O)C(=O)OCCl + Cl: chlorination of a saturated carbon; -30.6; -29.9; 21.9
CN(C)C(O)C(=O)OCF → CN(C)C(=O)C(=O)OCF + [H][H]: loss of hydrogen from the alcohol; 6.9; -3.0; 2.2
CN(C)C(O)C(=O)OCF + C → CC(=O)OCF + CN(C)CO: exchange of groups with methane; 3.2; 0.2; -0.2
CN(C)C(O)C(=O)OCN + O → CN(C)C(O)C(=O)O + NCO: hydrolysis of the C(=O)-O bond; 2.9; 2.2; -1.6
CN(C)C(O)C(=O)OCN + C → CC(O)N(C)C + NCOC=O: exchange of groups with methane; 7.7; 5.7; -4.2
CN(C)C(O)C(=O)OCO + C → CC(O)N(C)C + O=COCO: exchange of groups with methane; 7.3; 5.5; -4.0
CN(C)C(O)C(=O)OCO + ClCl → CN(C)C(O)(Cl)C(=O)OCO + Cl: chlorination of a saturated carbon; -31.2; -30.6; 22.5
CN(C)C(O)C(=O)OCc1ccccc1 + ClCl → CN(C)C(O)C(=O)OCc1ccc(Cl)cc1 + Cl: chlorination of the aromatic ring; -28.1; -28.0; 20.5
CN(C)C(O)C(=O)OCc1ccccc1 + O[N+](=O)[O-] → CN(C)C(O)C(=O)OCc1cccc([N+](=O)[O-])c1 + O: nitration of the aromatic ring with nitric acid; -28.6; -27.5; 20.1
CN(C)COC(=O)C(O)C#N → CN(C)COC(=O)C(=O)C#N + [H][H]: loss of hydrogen from the alcohol; 27.1; 18.0; -13.2
CN(C)COC(=O)C(O)C#N + ClCl → CN(C)COC(=O)C(O)(Cl)C#N + Cl: chlorination of a saturated carbon; -26.4; -25.5; 18.7
CN(C)COC(=O)C(O)C(=O)O + O → CN(C)CO + O=C(O)C(O)C(=O)O: hydrolysis of the C(=O)-O bond; 4.4; 3.2; -2.3
CN(C)COC(=O)C(O)C(=O)O + C → CC(=O)OCN(C)C + O=C(O)CO: exchange of groups with methane; 3.0; -1.1; 0.8
CN(C)COC(=O)C(O)C(C)(C)C + C → CC(=O)OCN(C)C + CC(C)(C)CO: exchange of groups with methane; 5.7; 1.6; -1.2
CN(C)COC(=O)C(O)C(C)(C)C + ClCl → CN(C)COC(=O)C(O)C(C)(C)CCl + Cl: chlorination of a saturated carbon; -27.6; -27.1; 19.9
CN(C)COC(=O)C(O)C(F)(F)F + O → CN(C)CO + O=C(O)C(O)C(F)(F)F: hydrolysis of the C(=O)-O bond; 6.3; 4.7; -3.4
CN(C)COC(=O)C(O)C(F)(F)F + ClCl → CN(C)COC(=O)C(O)(Cl)C(F)(F)F + Cl: chlorination of a saturated carbon; -27.0; -26.1; 19.2